Calculated electron affinities of radicals (gas phase, 298.15 K, from a machine-learned potential, ±0.5 kcal/mol)

radical                   anion                      electron affinity (kcal/mol)
NC(=O)[CH]C=S             NC(=O)[CH-]C=S             70.1
[NH]C(=S)COc1ccccc1       [NH-]C(=S)COc1ccccc1       71.9
N#C[CH]C(=S)CC1CO1        N#C[CH-]C(=S)CC1CO1        72.4
[NH]C(=S)CCO              [NH-]C(=S)CCO              73.5
NC(=O)[CH]C(=S)c1ccccc1   NC(=O)[CH-]C(=S)c1ccccc1   75.1
[NH]C(=O)CC(=S)c1ccccc1   [NH-]C(=O)CC(=S)c1ccccc1   76.0
[NH]C(=O)CC(=S)Oc1ccccc1  [NH-]C(=O)CC(=S)Oc1ccccc1  76.6
[NH]C(=O)CC=S             [NH-]C(=O)CC=S             76.9
NC(=O)[CH]C(=S)Oc1ccccc1  NC(=O)[CH-]C(=S)Oc1ccccc1  78.7
[NH]C(=O)C(=S)CC(F)(F)F   [NH-]C(=O)C(=S)CC(F)(F)F   81.4
NC(=O)[CH]C(=S)C(=O)O     NC(=O)[CH-]C(=S)C(=O)O     83.7
[NH]C(=O)C(=S)COC(F)(F)F  [NH-]C(=O)C(=S)COC(F)(F)F  84.5
N#CC(=S)CCC([O])=O        N#CC(=S)CCC(=O)[O-]        90.8
NC(=O)CC(=S)C([O])=O      NC(=O)CC(=S)C(=O)[O-]      98.9